Conformers, calculated (isolated molecules, atoms numbered as in the SMILES, hydrogens last, from a machine-learned potential, ±0.4 kJ/mol)

**CCOc1cccc2c1C[C@@H](N(C)C)[C@@H](NO)C2**

conformer	shape	relative energy (kJ/mol)
1	C1-C2-O3-C4 177°; C2-O3-C4-C5 84°; C10-C11-N12-C13 -174°; C11-C15-N16-O17 -163°; C15-N16-O17-H38 -126°	0.00
2	C1-C2-O3-C4 -179°; C2-O3-C4-C5 -2°; C10-C11-N12-C13 -76°; C11-C15-N16-O17 -178°; C15-N16-O17-H38 123°	2.42
3	C1-C2-O3-C4 -179°; C2-O3-C4-C5 0°; C10-C11-N12-C13 -166°; C11-C15-N16-O17 -160°; C15-N16-O17-H38 -125°	3.48
4	C1-C2-O3-C4 175°; C2-O3-C4-C5 79°; C10-C11-N12-C13 -51°; C11-C15-N16-O17 -63°; C15-N16-O17-H38 44°; hydrogen bond O17-H···N12 1.93 Å	4.72

**C=C/C=C(\CC)C(=O)c1ccc(Cl)cc1**

conformer	shape	relative energy (kJ/mol)
1	C1-C2-C3-C4 -179°; C3-C4-C5-C6 82°; C3-C4-C7-O8 -152°; C4-C7-C9-C10 36°	0.00
2	C1-C2-C3-C4 180°; C3-C4-C5-C6 -109°; C3-C4-C7-O8 -152°; C4-C7-C9-C10 37°	0.28
3	C1-C2-C3-C4 -180°; C3-C4-C5-C6 -87°; C3-C4-C7-O8 42°; C4-C7-C9-C10 29°	10.78
4	C1-C2-C3-C4 180°; C3-C4-C5-C6 107°; C3-C4-C7-O8 -43°; C4-C7-C9-C10 154°	10.97